Conformers (calculated, gas phase, atoms numbered as in the SMILES, hydrogens last, ±0.1 kcal/mol)

CC(C)C1=CCC[C@H]1Cl:

conformer: shape; relative energy (kcal/mol)
- 1: C1-C2-C4-C5 116°; 0.00
- 2: C1-C2-C4-C5 119°; 1.23
- 3: C1-C2-C4-C5 38°; 1.99

CCc1nc(C(N)=O)c[nH]1:

conformer: shape | relative energy (kcal/mol)
- 1: C1-C2-C3-N4 -41°; N4-C5-C6-N7 -1°; C5-C6-N7-H16 0° | 0.00
- 2: C1-C2-C3-N4 -87°; N4-C5-C6-N7 1°; C5-C6-N7-H16 0° | 0.03
- 3: C1-C2-C3-N4 -18°; N4-C5-C6-N7 160°; C5-C6-N7-H16 -30° | 7.28

C1C[C@H]2CCNC[C@H]2[C@@H]2CCNC[C@H]2C1:

- 1: C2 on C3 equatorial; C9 on C8 axial; C8 on C9 equatorial; C15 on C14 equatorial | 0.00
- 2: differs in other angles | 4.22
- 3: differs in other angles | 7.66